Reaction thermochemistry (computed, isolated molecules, 298.15 K, ±0.6 kcal/mol)

reaction	type	ΔH (kcal/mol)
CN=C(C)NC(C)=O + chlorine, ClCl → CN=C(C)NC(=O)CCl + hydrogen chloride, Cl	chlorination of a saturated carbon	-26.2